Torsional profiles, computed (isolated molecules, the rest relaxed at each angle, atoms numbered as in the SMILES, hydrogens last, ±0.004 eV)

OC[C@@H](Cl)Br

O1-C2-C3-Cl4 angle (degrees)	torsional energy (eV)
0	0.345
30	0.222
60	0.108
90	0.201
120	0.255
150	0.085
180	0.000
210	0.175
240	0.323
270	0.178
300	0.064
330	0.200

C[C@@H](Cl)c1ccc([N+](=O)[O-])cc1

C1-C2-C4-C5 angle (degrees)	torsional energy (eV)
0	0.039
30	0.076
60	0.048
90	0.009
120	0.001
150	0.024
180	0.040
210	0.079
240	0.048
270	0.012
300	0.000
330	0.024

C1=N[C@@H]1C1CCC1

N2-C3-C4-C5 angle (degrees)	torsional energy (eV)
0	0.036
30	0.079
60	0.045
90	0.011
120	0.040
150	0.076
180	0.046
210	0.022
240	0.055
270	0.057
300	0.022
330	0.000

C[S@@](=O)Cc1ccc(Cl)cc1

S2-C4-C5-C6 angle (degrees)	torsional energy (eV)
0	0.161
30	0.087
60	0.005
90	0.027
120	0.158
150	0.192
180	0.159
210	0.083
240	0.007
270	0.024
300	0.163
330	0.192